Calculated conformers of C=CC(C=C)S/C=C/C1CC1 (gas phase, atoms numbered as in the SMILES, hydrogens last, from a machine-learned potential, ±0.004 eV):

conformer	shape	relative energy (eV)
1	C1-C2-C3-C4 1°; C2-C3-C4-C5 -116°; C2-C3-S6-C7 -61°; C3-S6-C7-C8 -133°; C7-C8-C9-C10 -147°	0.000
2	C1-C2-C3-C4 126°; C2-C3-C4-C5 -129°; C2-C3-S6-C7 56°; C3-S6-C7-C8 -134°; C7-C8-C9-C10 -146°	0.016
3	C1-C2-C3-C4 -115°; C2-C3-C4-C5 1°; C2-C3-S6-C7 66°; C3-S6-C7-C8 -142°; C7-C8-C9-C10 85°	0.046
4	C1-C2-C3-C4 1°; C2-C3-C4-C5 -117°; C2-C3-S6-C7 -60°; C3-S6-C7-C8 -140°; C7-C8-C9-C10 -25°	0.050